Bonds broken and formed, computed (gas phase, 298.15 K, bond dissociation enthalpies in kJ/mol, ±2 kJ/mol)

CC1(CCO)OCCO1 + CCl → CC + OCCC1(Cl)OCCO1; broken C-C in CC1(CCO)OCCO1 366, C-Cl in CCl 350; formed C-C in CC 377, C-Cl in OCCC1(Cl)OCCO1 356; ΔH 716 - 733 = -17 kJ/mol

NC=CC=CC1CCC1 + OO → O + NC=CC(O)=CC1CCC1; broken H-C in NC=CC=CC1CCC1 415, O-O in OO 210; formed H-O in O 496, C-O in NC=CC(O)=CC1CCC1 414; ΔH 625 - 910 = -285 kJ/mol

O=[N+]([O-])c1coc(F)n1 + [H][H] → F + O=[N+]([O-])c1cocn1; broken F-C in O=[N+]([O-])c1coc(F)n1 550, H-H in [H][H] 435; formed F-H in F 570, C-H in O=[N+]([O-])c1cocn1 504; ΔH 985 - 1074 = -89 kJ/mol